**Conformers, calculated (gas phase, atoms numbered as in the SMILES, hydrogens last, ±0.004 eV)**

**CS(=O)(=O)/C=C/C=C/[N+](=O)[O-]**

{"conformer": "1", "shape": "C1-S2-C5-C6 -116°; C5-C6-C7-C8 179°; C7-C8-N9-O10 1°", "energy_above_the_lowest_ev": 0.000}
{"conformer": "2", "shape": "C1-S2-C5-C6 -116°; C5-C6-C7-C8 35°; C7-C8-N9-O10 179°", "energy_above_the_lowest_ev": 0.119}
{"conformer": "3", "shape": "C1-S2-C5-C6 -115°; C5-C6-C7-C8 -33°; C7-C8-N9-O10 1°", "energy_above_the_lowest_ev": 0.131}
{"conformer": "4", "shape": "C1-S2-C5-C6 -180°; C5-C6-C7-C8 179°; C7-C8-N9-O10 -1°", "energy_above_the_lowest_ev": 0.155}

**CS(=O)(=O)/C=C\C=C/[N+](=O)[O-]**

{"conformer": "1", "shape": "C1-S2-C5-C6 111°; C5-C6-C7-C8 -179°; C7-C8-N9-O10 6°", "energy_above_the_lowest_ev": 0.000}
{"conformer": "2", "shape": "C1-S2-C5-C6 179°; C5-C6-C7-C8 -179°; C7-C8-N9-O10 -173°", "energy_above_the_lowest_ev": 0.058}

**CS(=O)(=O)/C=C\C=C\[N+](=O)[O-]**

{"conformer": "1", "shape": "C1-S2-C5-C6 -104°; C5-C6-C7-C8 179°; C7-C8-N9-O10 0°", "energy_above_the_lowest_ev": 0.000}
{"conformer": "2", "shape": "C1-S2-C5-C6 180°; C5-C6-C7-C8 -180°; C7-C8-N9-O10 0°", "energy_above_the_lowest_ev": 0.077}
{"conformer": "3", "shape": "C1-S2-C5-C6 59°; C5-C6-C7-C8 42°; C7-C8-N9-O10 -178°", "energy_above_the_lowest_ev": 0.150}
{"conformer": "4", "shape": "C1-S2-C5-C6 160°; C5-C6-C7-C8 40°; C7-C8-N9-O10 -178°", "energy_above_the_lowest_ev": 0.177}
{"conformer": "5", "shape": "C1-S2-C5-C6 -110°; C5-C6-C7-C8 52°; C7-C8-N9-O10 0°", "energy_above_the_lowest_ev": 0.228}

**O=C(CF)/N=C/c1ccc(F)cc1**

{"conformer": "1", "shape": "O1-C2-C3-F4 0°; O1-C2-N5-C6 0°; N5-C6-C7-C8 180°", "energy_above_the_lowest_ev": 0.000}
{"conformer": "2", "shape": "O1-C2-C3-F4 -161°; O1-C2-N5-C6 49°; N5-C6-C7-C8 178°", "energy_above_the_lowest_ev": 0.009}

**O=C(CF)/N=C\c1ccc(F)cc1**

{"conformer": "1", "shape": "O1-C2-C3-F4 -167°; O1-C2-N5-C6 102°; N5-C6-C7-C8 -22°", "energy_above_the_lowest_ev": 0.000}
{"conformer": "2", "shape": "O1-C2-C3-F4 -162°; O1-C2-N5-C6 100°; N5-C6-C7-C8 159°", "energy_above_the_lowest_ev": 0.000}
{"conformer": "3", "shape": "O1-C2-C3-F4 -5°; O1-C2-N5-C6 95°; N5-C6-C7-C8 160°", "energy_above_the_lowest_ev": 0.036}

**O=S(=O)(Nc1cccnc1)[C@H]1CC[C@H]2CCCC[C@@H]2C1**

{"conformer": "1", "shape": "O1-S2-N4-C5 -41°; S2-N4-C5-C6 37°; O1-S2-C11-C12 37°; S2 on C11 axial; C15 on C14 equatorial; C18 on C19 equatorial; C13 on C14 equatorial; C20 on C19 equatorial", "energy_above_the_lowest_ev": 0.000}
{"conformer": "2", "shape": "O1-S2-N4-C5 -61°; S2-N4-C5-C6 51°; O1-S2-C11-C12 176°", "energy_above_the_lowest_ev": 0.119}
{"conformer": "3", "shape": "O1-S2-N4-C5 -61°; S2-N4-C5-C6 -126°; O1-S2-C11-C12 177°", "energy_above_the_lowest_ev": 0.174}
{"conformer": "4", "shape": "O1-S2-N4-C5 174°; S2-N4-C5-C6 -47°; O1-S2-C11-C12 170°", "energy_above_the_lowest_ev": 0.190}
{"conformer": "5", "shape": "O1-S2-N4-C5 145°; S2-N4-C5-C6 21°; O1-S2-C11-C12 173°", "energy_above_the_lowest_ev": 0.193}